Relaxed molecules, calculated positions (Å). Atoms in the order of the SMILES, hydrogens last

C#CCC(=C)CO/C=C\c1ccc(OC)cc1

atom x y z
C1 2.910 4.587 0.050
C2 2.614 3.538 -0.464
C3 2.258 2.266 -1.083
C4 3.164 1.115 -0.720
C5 4.200 1.208 0.111
C6 2.830 -0.175 -1.399
O7 1.471 -0.497 -1.111
C8 0.971 -1.525 -1.847
C9 -0.239 -2.063 -1.649
C10 -1.250 -1.727 -0.649
C11 -2.455 -2.446 -0.657
C12 -3.458 -2.194 0.260
C13 -3.283 -1.204 1.227
O14 -4.321 -1.027 2.089
C15 -4.163 -0.035 3.083
C16 -2.098 -0.475 1.257
C17 -1.096 -0.738 0.326
H18 3.158 5.515 0.501
H19 1.235 2.003 -0.811
H20 2.256 2.384 -2.170
H21 4.466 2.150 0.571
H22 4.802 0.340 0.339
H23 3.485 -0.975 -1.049
H24 2.946 -0.074 -2.484
H25 1.616 -1.891 -2.638
H26 -0.494 -2.860 -2.333
H27 -2.603 -3.219 -1.400
H28 -4.382 -2.753 0.249
H29 -4.030 0.953 2.639
H30 -5.078 -0.048 3.667
H31 -3.314 -0.257 3.732
H32 -1.937 0.296 1.994
H33 -0.182 -0.168 0.368

N#C/C=C/C=C/CCO

atom x y z
N1 1.308 2.778 4.375
C2 1.214 1.919 3.602
C3 1.101 0.850 2.665
C4 0.728 1.057 1.390
C5 0.604 -0.009 0.420
C6 0.237 0.203 -0.855
C7 0.055 -0.877 -1.869
C8 -1.423 -1.092 -2.182
O9 -2.142 -1.568 -1.061
H10 1.331 -0.142 3.028
H11 0.506 2.065 1.060
H12 0.830 -1.017 0.751
H13 0.012 1.219 -1.169
H14 0.477 -1.813 -1.504
H15 0.569 -0.610 -2.795
H16 -1.863 -0.164 -2.563
H17 -1.531 -1.853 -2.952
H18 -2.012 -0.947 -0.340

COC(=O)[C@@H]1C(=O)OC[C@H]1[SiH3]

atom x y z
C1 -3.469 -0.365 0.509
O2 -2.081 -0.434 0.863
C3 -1.261 0.144 -0.014
O4 -1.608 0.621 -1.063
C5 0.163 0.144 0.486
C6 0.445 1.436 1.259
O7 -0.287 2.014 2.004
O8 1.695 1.857 0.973
C9 2.343 0.944 0.069
C10 1.218 0.169 -0.616
Si11 1.705 -1.518 -1.274
H12 -3.775 0.673 0.419
H13 -3.642 -0.876 -0.433
H14 -3.998 -0.854 1.318
H15 0.295 -0.679 1.193
H16 2.999 0.302 0.658
H17 2.939 1.534 -0.619
H18 0.814 0.774 -1.431
H19 2.213 -2.325 -0.145
H20 2.763 -1.383 -2.293
H21 0.526 -2.181 -1.859

COCC/N=C(\Cc1ccc(F)cc1)OC

atom x y z
C1 -1.215 -0.037 -4.073
O2 -0.981 0.091 -2.690
C3 -2.148 -0.166 -1.939
C4 -1.796 -0.141 -0.469
N5 -1.022 -1.310 -0.099
C6 0.238 -1.214 -0.013
C7 1.124 -0.012 -0.227
C8 1.225 0.851 1.009
C9 1.646 0.313 2.226
C10 1.748 1.105 3.362
C11 1.423 2.447 3.264
F12 1.518 3.218 4.361
C13 1.003 3.017 2.079
C14 0.906 2.206 0.952
O15 0.982 -2.288 0.338
C16 0.248 -3.480 0.611
H17 -1.997 0.654 -4.407
H18 -1.518 -1.057 -4.328
H19 -0.288 0.201 -4.585
H20 -2.908 0.596 -2.156
H21 -2.557 -1.148 -2.203
H22 -1.298 0.804 -0.236
H23 -2.726 -0.167 0.099
H24 0.740 0.566 -1.063
H25 2.111 -0.383 -0.502
H26 1.897 -0.738 2.283
H27 2.076 0.702 4.308
H28 0.760 4.069 2.045
H29 0.581 2.636 0.014
H30 0.992 -4.219 0.890
H31 -0.302 -3.800 -0.271
H32 -0.460 -3.316 1.420